## Reaction enthalpies from bond strengths, calculated (isolated molecules, 298.15 K, bond dissociation enthalpies in kcal/mol, from a machine-learned potential, ±0.5 kcal/mol)

COC(=O)CC(C)=O + S (hydrogen sulfide) → CS (methanethiol) + COC(=O)CC=O; broken C-C in COC(=O)CC(C)=O 85.3, S-H in S (hydrogen sulfide) 90.9; formed C-S in CS (methanethiol) 74.4, C-H in COC(=O)CC=O 89.9; ΔH 176.2 - 164.3 = 11.9 kcal/mol

COc1csc(S)n1 + C (methane) → CC (ethane) + Oc1csc(S)n1; broken C-O in COc1csc(S)n1 58.7, C-H in C (methane) 104.7; formed C-C in CC (ethane) 90.0, O-H in Oc1csc(S)n1 82.3; ΔH 163.4 - 172.3 = -8.9 kcal/mol